Calculated heats of reaction (isolated molecules, 298.15 K, machine-learned potential, ±2 kJ/mol):

reaction: type | reaction enthalpy (kJ/mol) | ΔG (kJ/mol)
FC(F)(F)OC1=CC1 + chlorine, ClCl → FC(F)(F)OC1=CC1Cl + hydrogen chloride, Cl: chlorination of a saturated carbon | -134.9 | -132.3
FC(F)(F)OC1=CC1 + water, O → OC1CC1OC(F)(F)F: addition of water to the C=C bond | -152.4 | -102.3
FC(F)(F)OC1=CC1 + hydrogen bromide, Br → FC(F)(F)OC1(Br)CC1: addition of hydrogen bromide to the C=C bond | -168.8 | -118.5
FC(F)(F)OC1=CC1 + hydrogen bromide, Br → FC(F)(F)OC1CC1Br: addition of hydrogen bromide to the C=C bond | -174.7 | -126.5
FC(F)(F)OC1=CC1 + bromine, BrBr → FC(F)(F)OC1(Br)CC1Br: addition of bromine to the C=C bond | -196.6 | -144.5
FC(F)(F)OC1=CC1 + hydrogen chloride, Cl → FC(F)(F)OC1(Cl)CC1: addition of hydrogen chloride to the C=C bond | -165.1 | -115.2
FC(F)(F)OC1=CC1 + hydrogen chloride, Cl → FC(F)(F)OC1CC1Cl: addition of hydrogen chloride to the C=C bond | -167.2 | -119.2
FC(F)(F)OC1=CC1 + water, O → OC1(OC(F)(F)F)CC1: addition of water to the C=C bond | -177.5 | -124.9
CCCCCC(C)C + chlorine, ClCl → CC(C)CCCC(C)Cl + hydrogen chloride, Cl: chlorination of a saturated carbon | -135.0 | -130.7
CCCCCC(C)C + methane, C → propane, CCC + hexane, CCCCCC: exchange of groups with methane | 16.7 | 11.0
CCCCCC(C)C + chlorine, ClCl → CCCCC(Cl)C(C)C + hydrogen chloride, Cl: chlorination of a saturated carbon | -134.1 | -130.6
CC(=O)CNCCO + hydroxylamine, NO → CC(CNCCO)=NO + water, O: oxime formation | -38.1 | -32.3
CC(=O)CNCCO + chlorine, ClCl → CC(=O)CNCC(O)Cl + hydrogen chloride, Cl: chlorination of a saturated carbon | -146.0 | -144.1
CC(=O)CNCCO + hydrogen, [H][H] → CC(O)CNCCO: hydrogenation of the C=O bond | -59.3 | -22.4
CC(=O)CNCCO → C=CNCC(C)=O + water, O: loss of water | 16.5 | -33.3
CC(=O)CNCCO + methane, C → acetaldehyde, CC=O + CCNCCO: exchange of groups with methane | 41.0 | 30.7
CC(=O)CNCCO + methylamine, CN → CN=C(C)CNCCO + water, O: imine formation with methylamine | 4.6 | 7.5
CC(=O)CNCCO + chlorine, ClCl → O=C(CCl)CNCCO + hydrogen chloride, Cl: chlorination of a saturated carbon | -100.3 | -96.3
CC(=O)CNCCO + hydrogen cyanide, C#N → CC(O)(C#N)CNCCO: addition of hydrogen cyanide to the carbonyl group | -42.4 | 3.4
CN(CS)C(=O)CS + chlorine, ClCl → CN(C(=O)CS)C(S)Cl + hydrogen chloride, Cl: chlorination of a saturated carbon | -109.6 | -108.0
CN(CS)C(=O)CS + chlorine, ClCl → O=C(CS)N(CS)CCl + hydrogen chloride, Cl: chlorination of a saturated carbon | -120.1 | -116.9
CN(CS)C(=O)CS + methane, C → CCS + CN(C=O)CS: exchange of groups with methane | 23.2 | 13.7
CN(CS)C(=O)CS + methane, C → CC(=O)N(C)CS + methanethiol, CS: exchange of groups with methane | 8.1 | -1.5
CN(CS)C(=O)CS + water, O → CNCS + O=C(O)CS: hydrolysis of the C(=O)-N bond | 28.2 | 19.9
CCCN=NC + methane, C → propane, CCC + CN=NC: exchange of groups with methane | 16.7 | 13.4
CCCN=NC + methane, C → ethane, CC + CCN=NC: exchange of groups with methane | 10.6 | 7.9
CCCN=NC + chlorine, ClCl → CCC(Cl)N=NC + hydrogen chloride, Cl: chlorination of a saturated carbon | -127.0 | -123.7
CCCN=NC + chlorine, ClCl → CN=NCCCCl + hydrogen chloride, Cl: chlorination of a saturated carbon | -120.3 | -117.2
CSC(C)(C)CF + methane, C → CCF + CSC(C)C: exchange of groups with methane | 18.8 | 7.4
CSC(C)(C)CF + hydrogen peroxide, OO → CS(=O)C(C)(C)CF + water, O: oxidation of the sulfur atom with hydrogen peroxide | -218.1 | -211.7
CSC(C)(C)CF + chlorine, ClCl → CSC(C)(CF)CCl + hydrogen chloride, Cl: chlorination of a saturated carbon | -115.2 | -113.0
CSC(C)(C)CF + chlorine, ClCl → CC(C)(CF)SCCl + hydrogen chloride, Cl: chlorination of a saturated carbon | -110.9 | -107.4
N#CCC=CC1CC1 + chlorine, ClCl → N#CCC=CC1(Cl)CC1 + hydrogen chloride, Cl: chlorination of a saturated carbon | -119.6 | -116.7
N#CCC=CC1CC1 + hydrogen bromide, Br → N#CCCC(Br)C1CC1: addition of hydrogen bromide to the C=C bond | -81.0 | -34.7
N#CCC=CC1CC1 + methane, C → hydrogen cyanide, C#N + CCC=CC1CC1: exchange of groups with methane | 39.8 | 37.3
N#CCC=CC1CC1 + hydrogen, [H][H] → CC(C)C=CCC#N: opening of the three-membered ring with hydrogen | -158.8 | -126.1
N#CCC=CC1CC1 + hydrogen chloride, Cl → N#CCCC(Cl)C1CC1: addition of hydrogen chloride to the C=C bond | -72.3 | -26.4
N#CCC=CC1CC1 + water, O → NC(=O)CC=CC1CC1: addition of water to the C≡N bond | -76.4 | -29.7
N#CCC=CC1CC1 + hydrogen, [H][H] → N#CCCCC1CC1: hydrogenation of the C=C bond | -124.4 | -86.4
N#CCC=CC1CC1 + hydrogen chloride, Cl → N#CCC(Cl)CC1CC1: addition of hydrogen chloride to the C=C bond | -64.7 | -17.8
CSSC[Si](C)(C)C + hydrogen, [H][H] → methanethiol, CS + C[Si](C)(C)CS: cleavage of the disulfide with hydrogen | -16.3 | -31.5
CSSC[Si](C)(C)C + chlorine, ClCl → CSSC[Si](C)(C)CCl + hydrogen chloride, Cl: chlorination of a saturated carbon | -108.7 | -104.5
CSSC[Si](C)(C)C + chlorine, ClCl → C[Si](C)(C)CSSCCl + hydrogen chloride, Cl: chlorination of a saturated carbon | -114.9 | -110.9
CC1C2C=CC12 + hydrogen bromide, Br → CC1C2CC(Br)C12: addition of hydrogen bromide to the C=C bond | -121.8 | -77.0
CC1C2C=CC12 + water, O → CC1C2CC(O)C12: addition of water to the C=C bond | -98.9 | -51.9
CC1C2C=CC12 + hydrogen, [H][H] → CCC1C=CC1: opening of the three-membered ring with hydrogen | -187.1 | -154.2
CC1C2C=CC12 + hydrogen, [H][H] → CC1CC=CC1: opening of the three-membered ring with hydrogen | -289.9 | -253.5
CC1C2C=CC12 + hydrogen chloride, Cl → CC1C2CC(Cl)C12: addition of hydrogen chloride to the C=C bond | -121.9 | -77.1
CC1C2C=CC12 + bromine, BrBr → CC1C2C(Br)C(Br)C12: addition of bromine to the C=C bond | -179.4 | -133.1
CC1C2C=CC12 + chlorine, ClCl → ClCC1C2C=CC21 + hydrogen chloride, Cl: chlorination of a saturated carbon | -116.4 | -115.1
CC1C2C=CC12 + chlorine, ClCl → CC1C2C=CC12Cl + hydrogen chloride, Cl: chlorination of a saturated carbon | -118.7 | -117.0
CCOC1OCCS1 + chlorine, ClCl → CCOC1OCC(Cl)S1 + hydrogen chloride, Cl: chlorination of a saturated carbon | -118.5 | -114.9
CCOC1OCCS1 + hydrogen peroxide, OO → CCOC1OCCS1=O + water, O: oxidation of the sulfur atom with hydrogen peroxide | -204.3 | -200.6
CCOC1OCCS1 + methane, C → ethane, CC + COC1OCCS1: exchange of groups with methane | 24.2 | 21.2
CCOC1OCCS1 + chlorine, ClCl → CCOC1(Cl)OCCS1 + hydrogen chloride, Cl: chlorination of a saturated carbon | -126.8 | -123.5
Cc1cn[nH]c1 + chlorine, ClCl → Cc1c[nH]nc1Cl + hydrogen chloride, Cl: chlorination of the aromatic ring | -120.3 | -117.7
Cc1cn[nH]c1 + chlorine, ClCl → ClCc1cn[nH]c1 + hydrogen chloride, Cl: chlorination of a saturated carbon | -113.8 | -110.7
Cc1cn[nH]c1 + nitric acid, O[N+](=O)[O-] → Cc1c[nH]nc1[N+](=O)[O-] + water, O: nitration of the aromatic ring with nitric acid | -114.9 | -106.9
Cc1cn[nH]c1 + nitric acid, O[N+](=O)[O-] → Cc1cn[nH]c1[N+](=O)[O-] + water, O: nitration of the aromatic ring with nitric acid | -117.5 | -110.1
Cc1cn[nH]c1 + chlorine, ClCl → Cc1cn[nH]c1Cl + hydrogen chloride, Cl: chlorination of the aromatic ring | -113.2 | -111.9
2-hydroxythiophene, Oc1cccs1 + nitric acid, O[N+](=O)[O-] → O=[N+]([O-])c1csc(O)c1 + water, O: nitration of the aromatic ring with nitric acid | -123.2 | -117.6
2-hydroxythiophene, Oc1cccs1 + nitric acid, O[N+](=O)[O-] → O=[N+]([O-])c1ccc(O)s1 + water, O: nitration of the aromatic ring with nitric acid | -116.4 | -110.2
2-hydroxythiophene, Oc1cccs1 + chlorine, ClCl → Oc1sccc1Cl + hydrogen chloride, Cl: chlorination of the aromatic ring | -121.7 | -119.1
2-hydroxythiophene, Oc1cccs1 + chlorine, ClCl → Oc1cc(Cl)cs1 + hydrogen chloride, Cl: chlorination of the aromatic ring | -116.4 | -114.7